Conformers, computed (isolated molecules, atoms numbered as in the SMILES, hydrogens last, machine-learned potential, ±0.1 kcal/mol)

C#C[C@@H]1C[C@@H](C(C)C)[C@@H](OC[C@@H]2CCCCSC2)S1

conformer,shape,ΔE (kcal/mol)
1,C4-C5-C6-C7 -64°; C5-C9-O10-C11 -173°; C9-O10-C11-C12 177°; O10-C11-C12-C13 62°,0.00
2,C4-C5-C6-C7 178°; C5-C9-O10-C11 -172°; C9-O10-C11-C12 84°; O10-C11-C12-C13 -173°,1.60
3,C4-C5-C6-C7 178°; C5-C9-O10-C11 -172°; C9-O10-C11-C12 -174°; O10-C11-C12-C13 -57°,2.60
4,C4-C5-C6-C7 45°; C5-C9-O10-C11 -173°; C9-O10-C11-C12 179°; O10-C11-C12-C13 -171°,3.03
5,C4-C5-C6-C7 46°; C5-C9-O10-C11 -174°; C9-O10-C11-C12 83°; O10-C11-C12-C13 -171°,3.73

C#C[C@@H]1C[C@H](C(C)C)[C@@H](OC[C@@H]2CCCCSC2)S1

conformer,shape,ΔE (kcal/mol)
1,C4-C5-C6-C7 175°; C5-C9-O10-C11 -174°; C9-O10-C11-C12 -173°; O10-C11-C12-C13 63°,0.00
2,C4-C5-C6-C7 56°; C5-C9-O10-C11 -170°; C9-O10-C11-C12 -178°; O10-C11-C12-C13 -170°,1.55
3,C4-C5-C6-C7 -52°; C5-C9-O10-C11 -172°; C9-O10-C11-C12 172°; O10-C11-C12-C13 -68°,2.21
4,C4-C5-C6-C7 173°; C5-C9-O10-C11 -173°; C9-O10-C11-C12 -178°; O10-C11-C12-C13 70°,2.65
5,C4-C5-C6-C7 174°; C5-C9-O10-C11 -88°; C9-O10-C11-C12 177°; O10-C11-C12-C13 179°,2.82

CC(=O)C/C(O)=C/c1ccc(C#N)cc1

conformer,shape,ΔE (kcal/mol)
1,C1-C2-C4-C5 132°; C2-C4-C5-O6 51°; C4-C5-O6-H21 -20°; C5-C7-C8-C9 -179°; hydrogen bond O6-H···O3 1.85 Å,0.00
2,C1-C2-C4-C5 -136°; C2-C4-C5-O6 -50°; C4-C5-O6-H21 21°; C5-C7-C8-C9 180°; hydrogen bond O6-H···O3 1.83 Å,0.00
3,C1-C2-C4-C5 40°; C2-C4-C5-O6 62°; C4-C5-O6-H21 -173°; C5-C7-C8-C9 42°,3.88
4,C1-C2-C4-C5 92°; C2-C4-C5-O6 -71°; C4-C5-O6-H21 171°; C5-C7-C8-C9 139°,3.94
5,C1-C2-C4-C5 75°; C2-C4-C5-O6 -83°; C4-C5-O6-H21 171°; C5-C7-C8-C9 139°,3.96

NC(=O)c1ccc2ccc(C3CC3)cc2n1

conformer,shape,ΔE (kcal/mol)
1,H17-N1-C2-O3 -179°; N1-C2-C4-C5 179°; C9-C10-C11-C12 35°,0.00
2,H17-N1-C2-O3 -1°; N1-C2-C4-C5 180°; C9-C10-C11-C12 145°,0.24
3,H17-N1-C2-O3 180°; N1-C2-C4-C5 -179°; C9-C10-C11-C12 -148°,0.92